## Calculated bond lengths and angles (gas phase, atoms numbered as in the SMILES, hydrogens last)

### O=C([C@H]1CCOC1)N1CC[C@H]2CCO[C@H]2C1

| bond | length (Å) |
| --- | --- |
| O1=C2 | 1.223 |
| C2-C3 | 1.513 |
| C3-C4 | 1.534 |
| C4-C5 | 1.533 |
| C5-O6 | 1.429 |
| O6-C7 | 1.420 |
| C2-N8 | 1.370 |
| N8-C9 | 1.456 |
| C9-C10 | 1.520 |
| C10-C11 | 1.530 |
| C11-C12 | 1.527 |
| C12-C13 | 1.530 |
| C13-O14 | 1.433 |
| O14-C15 | 1.423 |
| C15-C16 | 1.520 |
| C7-C3 | 1.524 |
| C16-N8 | 1.449 |
| C15-C11 | 1.528 |

| angle | value (degrees) |
| --- | --- |
| O1-C2-C3 | 120.4 |
| O1-C2-N8 | 121.2 |
| C3-C2-N8 | 118.3 |
| C2-C3-C4 | 112.9 |
| C2-C3-C7 | 112.6 |
| C4-C3-C7 | 100.2 |
| C3-C4-C5 | 102.8 |
| C4-C5-O6 | 107.0 |
| C5-O6-C7 | 108.3 |
| O6-C7-C3 | 104.3 |
| C2-N8-C9 | 117.4 |
| C2-N8-C16 | 124.6 |
| C9-N8-C16 | 112.7 |
| N8-C9-C10 | 109.7 |

### O=C([C@H]1CCOC1)N1CC[C@H]2CCO[C@@H]2C1

| bond | length (Å) |
| --- | --- |
| O1=C2 | 1.223 |
| C2-C3 | 1.517 |
| C3-C4 | 1.550 |
| C4-C5 | 1.539 |
| C5-O6 | 1.417 |
| O6-C7 | 1.418 |
| C2-N8 | 1.368 |
| N8-C9 | 1.461 |
| C9-C10 | 1.532 |
| C10-C11 | 1.515 |
| C11-C12 | 1.521 |
| C12-C13 | 1.542 |
| C13-O14 | 1.442 |
| O14-C15 | 1.411 |
| C15-C16 | 1.513 |
| C7-C3 | 1.528 |
| C16-N8 | 1.458 |
| C15-C11 | 1.514 |

| angle | value (degrees) |
| --- | --- |
| O1-C2-C3 | 120.9 |
| O1-C2-N8 | 121.7 |
| C3-C2-N8 | 117.4 |
| C2-C3-C4 | 112.8 |
| C2-C3-C7 | 112.9 |
| C4-C3-C7 | 102.3 |
| C3-C4-C5 | 103.2 |
| C4-C5-O6 | 106.0 |
| C5-O6-C7 | 104.7 |
| O6-C7-C3 | 104.1 |
| C2-N8-C9 | 118.4 |
| C2-N8-C16 | 124.4 |
| C9-N8-C16 | 115.3 |
| N8-C9-C10 | 111.8 |

### O=C([C@H]1CCOC1)N1CC[C@@H]2CCO[C@H]2C1

| bond | length (Å) |
| --- | --- |
| O1=C2 | 1.223 |
| C2-C3 | 1.520 |
| C3-C4 | 1.538 |
| C4-C5 | 1.524 |
| C5-O6 | 1.422 |
| O6-C7 | 1.411 |
| C2-N8 | 1.368 |
| N8-C9 | 1.462 |
| C9-C10 | 1.532 |
| C10-C11 | 1.515 |
| C11-C12 | 1.521 |
| C12-C13 | 1.542 |
| C13-O14 | 1.442 |
| O14-C15 | 1.411 |
| C15-C16 | 1.513 |
| C7-C3 | 1.552 |
| C16-N8 | 1.458 |
| C15-C11 | 1.514 |

| angle | value (degrees) |
| --- | --- |
| O1-C2-C3 | 120.8 |
| O1-C2-N8 | 121.7 |
| C3-C2-N8 | 117.5 |
| C2-C3-C4 | 112.4 |
| C2-C3-C7 | 110.0 |
| C4-C3-C7 | 102.9 |
| C3-C4-C5 | 103.2 |
| C4-C5-O6 | 104.6 |
| C5-O6-C7 | 104.9 |
| O6-C7-C3 | 106.2 |
| C2-N8-C9 | 118.4 |
| C2-N8-C16 | 124.9 |
| C9-N8-C16 | 115.1 |
| N8-C9-C10 | 111.7 |

### O=C([C@H]1CCSC1)N(CO)C1CCCC1

| bond | length (Å) |
| --- | --- |
| O1=C2 | 1.229 |
| C2-C3 | 1.518 |
| C3-C4 | 1.522 |
| C4-C5 | 1.522 |
| C5-S6 | 1.828 |
| S6-C7 | 1.820 |
| C2-N8 | 1.359 |
| N8-C9 | 1.454 |
| C9-O10 | 1.401 |
| N8-C11 | 1.457 |
| C11-C12 | 1.554 |
| C12-C13 | 1.535 |
| C13-C14 | 1.529 |
| C14-C15 | 1.525 |
| C7-C3 | 1.531 |
| C15-C11 | 1.538 |

| angle | value (degrees) |
| --- | --- |
| O1-C2-C3 | 120.9 |
| O1-C2-N8 | 120.2 |
| C3-C2-N8 | 118.9 |
| C2-C3-C4 | 112.4 |
| C2-C3-C7 | 110.9 |
| C4-C3-C7 | 105.3 |
| C3-C4-C5 | 106.1 |
| C4-C5-S6 | 106.2 |
| C5-S6-C7 | 93.9 |
| S6-C7-C3 | 105.8 |
| C2-N8-C9 | 114.8 |
| C2-N8-C11 | 126.2 |
| C9-N8-C11 | 118.6 |
| N8-C9-O10 | 113.0 |

### O=C(C1CCSCC1)[C@H]1SCCCN[C@@]1(O)F

| bond | length (Å) |
| --- | --- |
| O1=C2 | 1.215 |
| C2-C3 | 1.511 |
| C3-C4 | 1.524 |
| C4-C5 | 1.521 |
| C5-S6 | 1.806 |
| S6-C7 | 1.805 |
| C7-C8 | 1.521 |
| C2-C9 | 1.516 |
| C9-S10 | 1.816 |
| S10-C11 | 1.811 |
| C11-C12 | 1.527 |
| C12-C13 | 1.526 |
| C13-N14 | 1.463 |
| N14-C15 | 1.426 |
| C15-O16 | 1.372 |
| C15-F17 | 1.392 |
| C8-C3 | 1.537 |
| C15-C9 | 1.532 |

| angle | value (degrees) |
| --- | --- |
| O1-C2-C3 | 122.4 |
| O1-C2-C9 | 121.3 |
| C3-C2-C9 | 116.3 |
| C2-C3-C4 | 111.5 |
| C2-C3-C8 | 107.6 |
| C4-C3-C8 | 112.4 |
| C3-C4-C5 | 112.0 |
| C4-C5-S6 | 112.6 |
| C5-S6-C7 | 97.5 |
| S6-C7-C8 | 112.5 |
| C7-C8-C3 | 111.8 |
| C2-C9-S10 | 107.2 |
| C2-C9-C15 | 113.1 |
| S10-C9-C15 | 115.2 |

### O=C([C@H]1CCc2snnc2OC1)[C@]12NCCCC[C@@H]1CCS2

| bond | length (Å) |
| --- | --- |
| O1=C2 | 1.214 |
| C2-C3 | 1.523 |
| C3-C4 | 1.532 |
| C4-C5 | 1.527 |
| C5-C6 | 1.495 |
| C6:S7 | 1.690 |
| S7:N8 | 1.683 |
| N8:N9 | 1.288 |
| N9:C10 | 1.361 |
| C10-O11 | 1.348 |
| O11-C12 | 1.431 |
| C2-C13 | 1.537 |
| C13-N14 | 1.461 |
| N14-C15 | 1.466 |
| C15-C16 | 1.526 |
| C16-C17 | 1.525 |
| C17-C18 | 1.522 |
| C18-C19 | 1.531 |
| C19-C20 | 1.526 |
| C20-C21 | 1.520 |
| C21-S22 | 1.820 |
| C12-C3 | 1.528 |
| C19-C13 | 1.544 |
| C10:C6 | 1.375 |
| S22-C13 | 1.853 |

| angle | value (degrees) |
| --- | --- |
| O1-C2-C3 | 120.0 |
| O1-C2-C13 | 123.2 |
| C3-C2-C13 | 116.8 |
| C2-C3-C4 | 108.2 |
| C2-C3-C12 | 107.1 |
| C4-C3-C12 | 114.2 |
| C3-C4-C5 | 114.1 |
| C4-C5-C6 | 113.5 |
| C5-C6-S7 | 126.3 |
| C5-C6-C10 | 127.4 |
| S7-C6-C10 | 106.3 |
| C6-S7-N8 | 93.8 |
| S7-N8-N9 | 111.2 |
| N8-N9-C10 | 113.4 |